Conformers of CCc1nc(C(C)(C)C)c[nH]1, calculated (isolated molecules, atoms numbered as in the SMILES, hydrogens last, machine-learned potential, ±0.1 kcal/mol)

{"conformer": "1", "shape": "C1-C2-C3-N4 11°; N4-C5-C6-C7 59°", "delta_e_kcal_per_mol": 0.00}
{"conformer": "2", "shape": "C1-C2-C3-N4 -65°; N4-C5-C6-C7 180°", "delta_e_kcal_per_mol": 0.03}
{"conformer": "3", "shape": "C1-C2-C3-N4 86°; N4-C5-C6-C7 179°", "delta_e_kcal_per_mol": 0.07}
{"conformer": "4", "shape": "C1-C2-C3-N4 -100°; N4-C5-C6-C7 180°", "delta_e_kcal_per_mol": 0.11}